# Tautomeric equilibria (computed, isolated molecules, 298.15 K, ±0.5 kcal/mol)

| tautomer A | tautomer B | ΔH (A to B) (kcal/mol) | ΔG (A to B) (kcal/mol) | B at equilibrium (%) |
| --- | --- | --- | --- | --- |
| CC#CCC(=S)OCCC#N | CC#CC=C(S)OCCC#N | 9.7 | 9.2 | <1 |
| CC#CCOC(=S)CCC#N | CC#CCOC(S)=CCC#N | 13.5 | 13.5 | <1 |
| CC#CCOC(C)=S | C=C(S)OCC#CC | 15.3 | 15.5 | <1 |